## Conformers (computed, gas phase, atoms numbered as in the SMILES, hydrogens last, from a machine-learned potential, ±0.4 kJ/mol)

### CO[C@H](C[C@@H]1CCCO1)Oc1cc(NN)c2cccc(SC)c2c1

| conformer | shape | relative energy (kJ/mol) |
| --- | --- | --- |
| 1 | C1-O2-C3-C4 -168°; O2-C3-C4-C5 79°; C3-C4-C5-C6 177°; O2-C3-O10-C11 -156°; C3-O10-C11-C12 168° | 0.00 |
| 2 | C1-O2-C3-C4 -173°; O2-C3-C4-C5 64°; C3-C4-C5-C6 175°; O2-C3-O10-C11 67°; C3-O10-C11-C12 150° | 12.38 |
| 3 | C1-O2-C3-C4 -90°; O2-C3-C4-C5 174°; C3-C4-C5-C6 78°; O2-C3-O10-C11 -78°; C3-O10-C11-C12 -167° | 16.20 |
| 4 | C1-O2-C3-C4 -173°; O2-C3-C4-C5 63°; C3-C4-C5-C6 -84°; O2-C3-O10-C11 -109°; C3-O10-C11-C12 -167° | 18.52 |
| 5 | C1-O2-C3-C4 58°; O2-C3-C4-C5 171°; C3-C4-C5-C6 -61°; O2-C3-O10-C11 -75°; C3-O10-C11-C12 14° | 27.11 |

### CO[C@H](C[C@@H]1CCc2cnnnc21)[C@H](C)[C@]1(C)C[C@H]1C/C=N/O

| conformer | shape | relative energy (kJ/mol) |
| --- | --- | --- |
| 1 | C1-O2-C3-C4 -119°; O2-C3-C4-C5 60°; C3-C4-C5-C6 -170°; O2-C3-C14-C15 -58°; C3-C14-C16-C17 -97° | 0.00 |
| 2 | C1-O2-C3-C4 -123°; O2-C3-C4-C5 61°; C3-C4-C5-C6 -166°; O2-C3-C14-C15 -58°; C3-C14-C16-C17 55° | 2.08 |
| 3 | C1-O2-C3-C4 -126°; O2-C3-C4-C5 64°; C3-C4-C5-C6 -176°; O2-C3-C14-C15 64°; C3-C14-C16-C17 82° | 7.36 |
| 4 | C1-O2-C3-C4 -126°; O2-C3-C4-C5 65°; C3-C4-C5-C6 -178°; O2-C3-C14-C15 63°; C3-C14-C16-C17 82° | 8.51 |
| 5 | C1-O2-C3-C4 -85°; O2-C3-C4-C5 173°; C3-C4-C5-C6 -59°; O2-C3-C14-C15 51°; C3-C14-C16-C17 69° | 13.17 |